Calculated positions (Å), relaxed positions (Å), forces (eV/Å, ±0.009) and work on the way back, half of force times distance (eV), distorted molecules. Atoms in the order of the SMILES, hydrogens last

**C=CCC(=O)CN(C)C**

atom x y z x0 y0 z0 Fx Fy Fz work
C1 1.380 -2.211 2.438 1.285 -2.264 2.447 -10.191 -3.615 2.593 0.592
C2 0.104 -2.150 1.758 0.119 -2.173 1.810 4.839 -0.164 2.840 0.112
C3 0.046 -1.555 0.444 -0.033 -1.556 0.459 -3.058 1.510 -0.892 0.113
C4 -1.234 -0.524 0.305 -1.158 -0.544 0.387 3.082 -1.931 2.388 0.234
O5 -2.057 -0.485 1.182 -2.045 -0.499 1.209 -0.636 -0.009 -0.230 -0.007
C6 -1.148 0.384 -0.815 -1.172 0.385 -0.816 0.197 0.934 -2.030 -0.001
N7 0.200 1.016 -1.017 0.133 0.955 -1.096 -1.884 -1.529 -3.813 0.260
C8 0.516 1.960 0.003 0.533 1.840 -0.014 2.308 -5.092 2.048 0.308
C9 0.085 1.712 -2.417 0.111 1.677 -2.355 3.541 2.222 5.353 0.173
H10 2.188 -1.956 2.006 2.198 -1.886 2.005 5.659 1.987 -2.877 0.099
H11 1.369 -2.855 3.383 1.358 -2.718 3.424 0.362 1.359 -1.330 0.064
H12 -0.792 -2.529 2.225 -0.784 -2.545 2.277 0.038 -0.005 0.023 0.001
H13 0.922 -1.078 0.077 0.890 -1.092 0.113 0.742 0.465 -0.008 -0.015
H14 -0.219 -2.289 -0.286 -0.283 -2.319 -0.288 -0.111 -0.828 -0.706 0.017
H15 -1.490 -0.207 -1.718 -1.481 -0.209 -1.681 0.741 0.702 0.646 0.015
H16 -1.890 1.147 -0.653 -1.942 1.147 -0.634 -0.626 0.561 -0.010 0.016
H17 0.587 1.203 0.976 0.587 1.287 0.924 -0.138 2.476 -1.852 0.152
H18 1.537 2.262 -0.227 1.519 2.249 -0.225 -0.290 0.801 0.399 -0.002
H19 -0.239 2.634 0.108 -0.171 2.673 0.122 -1.690 2.577 0.683 -0.002
H20 -0.087 1.072 -3.157 -0.156 0.999 -3.163 -1.218 -2.778 -2.733 0.152
H21 1.151 2.079 -2.572 1.100 2.083 -2.557 -1.457 0.067 0.006 0.037
H22 -0.616 2.527 -2.301 -0.609 2.509 -2.347 -0.213 0.290 -0.492 0.008

Sum of the work: 2.325 eV. Energy above the relaxed shape: 2.368 eV

**COCCC(=S)OCc1ccc(C#N)cc1**

atom x y z x0 y0 z0 Fx Fy Fz work
C1 -1.881 -1.905 1.743 -1.889 -1.910 1.742 -0.009 0.876 -0.110 -0.002
O2 -0.562 -2.005 1.224 -0.575 -2.017 1.240 -0.180 0.294 0.668 0.005
C3 0.399 -2.071 2.286 0.374 -2.080 2.282 -1.395 -1.658 -0.170 0.025
C4 1.737 -1.989 1.663 1.754 -2.004 1.660 0.754 -0.313 -0.412 0.009
C5 1.928 -0.674 0.977 1.945 -0.687 0.957 0.135 -0.072 -1.099 0.013
S6 2.014 0.763 1.737 2.017 0.749 1.722 -0.034 -0.048 -0.082 0.001
O7 2.015 -0.884 -0.364 2.021 -0.872 -0.362 0.043 0.855 0.416 0.006
C8 2.105 0.299 -1.221 2.109 0.284 -1.201 0.429 -0.052 1.631 0.018
C9 0.768 0.942 -1.383 0.780 0.967 -1.368 -0.543 1.337 0.070 0.014
C10 -0.454 0.268 -1.247 -0.414 0.258 -1.246 3.204 -0.992 0.194 0.069
C11 -1.604 0.921 -1.480 -1.628 0.897 -1.453 -2.327 -1.383 0.654 0.053
C12 -1.665 2.239 -1.774 -1.653 2.251 -1.790 0.572 1.964 -0.866 0.022
C13 -2.915 2.892 -2.006 -2.909 2.910 -2.006 1.235 -0.709 0.247 -0.003
N14 -3.917 3.411 -2.196 -3.925 3.437 -2.183 -1.446 0.767 -0.262 0.014
C15 -0.466 2.961 -1.919 -0.461 2.967 -1.909 -0.369 -0.905 0.529 -0.001
C16 0.722 2.332 -1.668 0.747 2.321 -1.693 1.714 -1.062 -0.168 0.029
H17 -2.035 -0.981 2.340 -2.014 -0.987 2.316 0.295 -0.321 -0.314 0.008
H18 -2.120 -2.735 2.390 -2.136 -2.761 2.382 -0.064 -0.487 0.135 0.006
H19 -2.578 -1.866 0.903 -2.563 -1.899 0.890 0.196 -0.151 0.080 0.003
H20 0.231 -3.056 2.824 0.263 -3.015 2.841 0.396 1.029 -0.366 0.024
H21 0.284 -1.256 2.978 0.236 -1.241 2.973 -0.306 0.463 0.396 0.010
H22 2.478 -2.065 2.440 2.500 -2.091 2.449 0.378 -0.057 0.372 0.007
H23 1.899 -2.804 0.954 1.883 -2.816 0.947 -0.104 0.127 0.022 0.000
H24 2.481 -0.091 -2.143 2.459 -0.109 -2.153 0.190 -0.232 -0.589 0.003
H25 2.854 1.006 -0.771 2.845 0.976 -0.794 -0.768 -0.595 -0.461 0.018
H26 -0.398 -0.768 -0.926 -0.394 -0.784 -0.961 -0.383 0.111 -0.157 0.001
H27 -2.508 0.343 -1.349 -2.557 0.355 -1.356 -0.231 0.219 -0.115 0.007
H28 -0.424 3.974 -2.172 -0.488 4.017 -2.158 -0.392 1.348 -0.299 0.039
H29 1.692 2.876 -1.741 1.673 2.878 -1.766 -0.987 -0.355 0.053 0.008

Sum of the work: 0.408 eV. Energy above the relaxed shape: 0.407 eV